Computed tautomeric equilibria (isolated molecules, 298.15 K, from a machine-learned potential, ±1.6 kJ/mol)

tautomer A	tautomer B	ΔH (A to B) (kJ/mol)	ΔG (A to B) (kJ/mol)
C=CC(C)CN=C(C)O	C=CC(C)CNC(C)=O	-57	-59
C=CC(C)CNC(=C)O	C=CC(C)CNC(C)=O	-108	-112
C=C1N=C(Cl)C=CN1	Cc1nccc(Cl)n1	-95	-96
C=C1N=CC=C(Cl)N1	Cc1nccc(Cl)n1	-110	-110
CC(CC(C)C)=[N+]([O-])O	CC(C)CC(C)[N+](=O)[O-]	-47	-45
COC(S)=CC(C)(C)C	COC(=S)CC(C)(C)C	-69	-66
CC=C(O)CCO	CCC(=O)CCO	-47	-48
CCC(O)=CCO	CCC(=O)CCO	-45	-47